Bond lengths and angles of COc1ccc(C/C(=N/O)C2CC2)cc1 (calculated, gas phase, atoms numbered as in the SMILES, hydrogens last)

| bond | length (Å) |
| --- | --- |
| C1-O2 | 1.414 |
| O2-C3 | 1.361 |
| C3:C4 | 1.392 |
| C4:C5 | 1.395 |
| C5:C6 | 1.389 |
| C6-C7 | 1.513 |
| C7-C8 | 1.503 |
| C8=N9 | 1.282 |
| N9-O10 | 1.411 |
| C8-C11 | 1.476 |
| C11-C12 | 1.508 |
| C12-C13 | 1.493 |
| C6:C14 | 1.397 |
| C14:C15 | 1.385 |
| C15:C3 | 1.395 |
| C13-C11 | 1.516 |

| angle | value (degrees) |
| --- | --- |
| C1-O2-C3 | 116.8 |
| O2-C3-C4 | 124.5 |
| O2-C3-C15 | 115.8 |
| C4-C3-C15 | 119.6 |
| C3-C4-C5 | 119.6 |
| C4-C5-C6 | 121.4 |
| C5-C6-C7 | 121.2 |
| C5-C6-C14 | 118.1 |
| C7-C6-C14 | 120.7 |
| C6-C7-C8 | 113.3 |
| C7-C8-N9 | 114.7 |
| C7-C8-C11 | 121.2 |
| N9-C8-C11 | 124.2 |
| C8-N9-O10 | 111.9 |